Effects of one substituent, calculated (gas phase, 298.15 K, ±2 kJ/mol)

Bond dissociation enthalpy:

substituent    molecule                                product                                           bond dissociation enthalpy (kJ/mol)
4-nitrophenyl  COC(O)(CC(=O)O)Cc1ccc([N+](=O)[O-])cc1  [CH2]OC(O)(CC(=O)O)Cc1ccc([N+](=O)[O-])cc1 + [H]  402
4-aminophenyl  COC(O)(CC(=O)O)Cc1ccc(N)cc1             [CH2]OC(O)(CC(=O)O)Cc1ccc(N)cc1 + [H]             402
H              COC(C)(O)CC(=O)O                        [CH2]OC(C)(O)CC(=O)O + [H]                        403
phenoxy        COC(O)(COc1ccccc1)CC(=O)O               [CH2]OC(O)(COc1ccccc1)CC(=O)O + [H]               404
mercapto       COC(O)(CS)CC(=O)O                       [CH2]OC(O)(CS)CC(=O)O + [H]                       405

substituent      molecule                   product                            bond dissociation enthalpy (kJ/mol)
isopropyl        CC(C)c1cocc1S(C)(=O)=O     CC(C)c1[c]occ1S(C)(=O)=O + [H]     503
formyl           CS(=O)(=O)c1cocc1C=O       CS(=O)(=O)c1co[c]c1C=O + [H]       503
methoxy          COc1cocc1S(C)(=O)=O        COc1[c]occ1S(C)(=O)=O + [H]        507
trifluoromethyl  CS(=O)(=O)c1cocc1C(F)(F)F  CS(=O)(=O)c1co[c]c1C(F)(F)F + [H]  510
fluoro           CS(=O)(=O)c1cocc1F         CS(=O)(=O)c1co[c]c1F + [H]         513

Deprotonation enthalpy:

substituent  molecule                     product                      deprotonation enthalpy (kJ/mol)
nitro        C#Cc1cc([N+](=O)[O-])n[nH]1  C#Cc1cc([N+](=O)[O-])n[n-]1  1363
acetyl       C#Cc1cc(C(C)=O)n[nH]1        C#Cc1cc(C(C)=O)n[n-]1        1400
vinyl        C#Cc1cc(C=C)n[nH]1           C#Cc1cc(C=C)n[n-]1           1432
H            C#Cc1ccn[nH]1                C#Cc1ccn[n-]1                1448
amino        C#Cc1cc(N)n[nH]1             C#Cc1cc(N)n[n-]1             1455